Bond lengths and angles (computed, isolated molecules, atoms numbered as in the SMILES, hydrogens last)

CC(=O)Oc1nc(O)co1:

| bond | length (Å) |
| --- | --- |
| C1-C2 | 1.492 |
| C2=O3 | 1.191 |
| C2-O4 | 1.389 |
| O4-C5 | 1.347 |
| C5:N6 | 1.287 |
| N6:C7 | 1.382 |
| C7-O8 | 1.342 |
| C7:C9 | 1.350 |
| C9:O10 | 1.386 |
| O10:C5 | 1.329 |
| C1-H11 | 1.088 |
| C1-H12 | 1.083 |
| C1-H13 | 1.088 |
| O8-H14 | 0.961 |
| C9-H15 | 1.070 |

| angle | value (degrees) |
| --- | --- |
| C1-C2-O3 | 128.1 |
| C1-C2-O4 | 109.7 |
| O3-C2-O4 | 122.2 |
| C2-O4-C5 | 114.9 |
| O4-C5-N6 | 126.6 |
| O4-C5-O10 | 116.8 |
| N6-C5-O10 | 116.5 |
| C5-N6-C7 | 102.8 |
| N6-C7-O8 | 121.3 |
| N6-C7-C9 | 110.4 |
| O8-C7-C9 | 128.3 |
| C7-C9-O10 | 106.4 |
| C9-O10-C5 | 103.9 |

CC(=O)c1coc(C#N)n1:

| bond | length (Å) |
| --- | --- |
| C1-C2 | 1.498 |
| C2=O3 | 1.213 |
| C2-C4 | 1.482 |
| C4:C5 | 1.358 |
| C5:O6 | 1.355 |
| O6:C7 | 1.355 |
| C7-C8 | 1.425 |
| C8#N9 | 1.157 |
| C7:N10 | 1.291 |
| N10:C4 | 1.388 |
| C1-H11 | 1.090 |
| C1-H12 | 1.089 |
| C1-H13 | 1.085 |
| C5-H14 | 1.073 |

| angle | value (degrees) |
| --- | --- |
| C1-C2-O3 | 123.8 |
| C1-C2-C4 | 117.0 |
| O3-C2-C4 | 119.2 |
| C2-C4-C5 | 127.3 |
| C2-C4-N10 | 123.9 |
| C5-C4-N10 | 108.9 |
| C4-C5-O6 | 108.3 |
| C5-O6-C7 | 104.0 |
| O6-C7-C8 | 117.4 |
| O6-C7-N10 | 115.1 |
| C8-C7-N10 | 127.6 |
| C7-C8-N9 | 179.8 |
| C7-N10-C4 | 103.8 |

CC(=O)c1coc(C(C)(C)C)n1:

| bond | length (Å) |
| --- | --- |
| C1-C2 | 1.501 |
| C2=O3 | 1.215 |
| C2-C4 | 1.476 |
| C4:C5 | 1.353 |
| C5:O6 | 1.358 |
| O6:C7 | 1.366 |
| C7-C8 | 1.496 |
| C8-C9 | 1.524 |
| C8-C10 | 1.532 |
| C8-C11 | 1.532 |
| C7:N12 | 1.291 |
| N12:C4 | 1.394 |
| C1-H13 | 1.090 |
| C1-H14 | 1.089 |
| C1-H15 | 1.085 |
| C5-H16 | 1.073 |
| C9-H17 | 1.088 |
| C9-H18 | 1.088 |
| C9-H19 | 1.090 |
| C10-H20 | 1.089 |
| C10-H21 | 1.090 |
| C10-H22 | 1.090 |
| C11-H23 | 1.089 |
| C11-H24 | 1.090 |
| C11-H25 | 1.090 |

| angle | value (degrees) |
| --- | --- |
| C1-C2-O3 | 123.1 |
| C1-C2-C4 | 116.8 |
| O3-C2-C4 | 120.2 |
| C2-C4-C5 | 127.5 |
| C2-C4-N12 | 123.7 |
| C5-C4-N12 | 108.8 |
| C4-C5-O6 | 108.0 |
| C5-O6-C7 | 104.9 |
| O6-C7-C8 | 117.2 |
| O6-C7-N12 | 113.6 |
| C8-C7-N12 | 129.3 |
| C7-C8-C9 | 108.9 |
| C7-C8-C10 | 109.0 |
| C7-C8-C11 | 109.0 |

CC(=O)c1coc(C(C)C)n1:

| bond | length (Å) |
| --- | --- |
| C1-C2 | 1.501 |
| C2=O3 | 1.215 |
| C2-C4 | 1.476 |
| C4:C5 | 1.354 |
| C5:O6 | 1.358 |
| O6:C7 | 1.365 |
| C7-C8 | 1.490 |
| C8-C9 | 1.530 |
| C8-C10 | 1.522 |
| C7:N11 | 1.290 |
| N11:C4 | 1.395 |
| C1-H12 | 1.089 |
| C1-H13 | 1.085 |
| C1-H14 | 1.090 |
| C5-H15 | 1.073 |
| C8-H16 | 1.093 |
| C9-H17 | 1.088 |
| C9-H18 | 1.090 |
| C9-H19 | 1.089 |
| C10-H20 | 1.089 |
| C10-H21 | 1.088 |
| C10-H22 | 1.089 |

| angle | value (degrees) |
| --- | --- |
| C1-C2-O3 | 123.1 |
| C1-C2-C4 | 116.7 |
| O3-C2-C4 | 120.2 |
| C2-C4-C5 | 127.6 |
| C2-C4-N11 | 123.7 |
| C5-C4-N11 | 108.8 |
| C4-C5-O6 | 108.0 |
| C5-O6-C7 | 104.8 |
| O6-C7-C8 | 117.0 |
| O6-C7-N11 | 113.7 |
| C8-C7-N11 | 129.3 |
| C7-C8-C9 | 110.1 |
| C7-C8-C10 | 110.5 |
| C9-C8-C10 | 111.5 |

CC(=O)c1coc(C=O)n1:

| bond | length (Å) |
| --- | --- |
| C1-C2 | 1.499 |
| C2=O3 | 1.214 |
| C2-C4 | 1.480 |
| C4:C5 | 1.361 |
| C5:O6 | 1.351 |
| O6:C7 | 1.353 |
| C7-C8 | 1.473 |
| C8=O9 | 1.206 |
| C7:N10 | 1.296 |
| N10:C4 | 1.385 |
| C1-H11 | 1.089 |
| C1-H12 | 1.090 |
| C1-H13 | 1.085 |
| C5-H14 | 1.073 |
| C8-H15 | 1.099 |

| angle | value (degrees) |
| --- | --- |
| C1-C2-O3 | 123.5 |
| C1-C2-C4 | 116.9 |
| O3-C2-C4 | 119.5 |
| C2-C4-C5 | 127.3 |
| C2-C4-N10 | 124.1 |
| C5-C4-N10 | 108.6 |
| C4-C5-O6 | 108.4 |
| C5-O6-C7 | 104.4 |
| O6-C7-C8 | 119.6 |
| O6-C7-N10 | 114.5 |
| C8-C7-N10 | 125.9 |
| C7-C8-O9 | 123.4 |
| C7-N10-C4 | 104.2 |

CC(=O)c1coc(Cc2ccccc2)n1:

| bond | length (Å) |
| --- | --- |
| C1-C2 | 1.501 |
| C2=O3 | 1.215 |
| C2-C4 | 1.476 |
| C4:C5 | 1.354 |
| C5:O6 | 1.358 |
| O6:C7 | 1.361 |
| C7-C8 | 1.486 |
| C8-C9 | 1.512 |
| C9:C10 | 1.395 |
| C10:C11 | 1.389 |
| C11:C12 | 1.392 |
| C12:C13 | 1.389 |
| C13:C14 | 1.392 |
| C7:N15 | 1.290 |
| N15:C4 | 1.395 |
| C14:C9 | 1.391 |
| C1-H16 | 1.089 |
| C1-H17 | 1.090 |
| C1-H18 | 1.085 |
| C5-H19 | 1.073 |
| C8-H20 | 1.088 |
| C8-H21 | 1.090 |
| C10-H22 | 1.083 |
| C11-H23 | 1.081 |
| C12-H24 | 1.081 |
| C13-H25 | 1.081 |
| C14-H26 | 1.082 |

| angle | value (degrees) |
| --- | --- |
| C1-C2-O3 | 123.1 |
| C1-C2-C4 | 116.8 |
| O3-C2-C4 | 120.1 |
| C2-C4-C5 | 127.5 |
| C2-C4-N15 | 123.8 |
| C5-C4-N15 | 108.8 |
| C4-C5-O6 | 108.1 |
| C5-O6-C7 | 104.7 |
| O6-C7-C8 | 117.3 |
| O6-C7-N15 | 114.0 |
| C8-C7-N15 | 128.7 |
| C7-C8-C9 | 111.7 |
| C8-C9-C10 | 119.9 |
| C8-C9-C14 | 120.9 |